# Reaction enthalpies from bond strengths, calculated (gas phase, 298.15 K, bond dissociation enthalpies in kcal/mol, ±0.5 kcal/mol)

C=CN1CCC(C)CC1 + chloromethane (CCl) -> CC1CCN(C)CC1 + vinyl chloride (C=CCl): ΔH 5.4 kcal/mol
  broken: N-C in C=CN1CCC(C)CC1 97.1, C-Cl in chloromethane (CCl) 83.6
  formed: N-C in CC1CCN(C)CC1 80.7, C-Cl in vinyl chloride (C=CCl) 94.6

C=CN1CCC(S(C)(=O)=O)CC1 + chlorine (ClCl) -> C=CN1CCC(S(C)(=O)=O)CC1Cl + hydrogen chloride (Cl): ΔH -34.8 kcal/mol
  broken: C-H in C=CN1CCC(S(C)(=O)=O)CC1 91.5, Cl-Cl in chlorine (ClCl) 57.8
  formed: C-Cl in C=CN1CCC(S(C)(=O)=O)CC1Cl 81.1, H-Cl in hydrogen chloride (Cl) 103.0

C=CN1CCC(S)CC1 + water (O) -> ON1CCC(S)CC1 + ethylene (C=C): ΔH 41.7 kcal/mol
  broken: N-C in C=CN1CCC(S)CC1 97.2, O-H in water (O) 118.6
  formed: N-O in ON1CCC(S)CC1 63.6, C-H in ethylene (C=C) 110.5

CC(=O)C1CCN(C#N)CC1 + hydrogen chloride (Cl) -> CC(=O)C1CCN(Cl)CC1 + hydrogen cyanide (C#N): ΔH 29.4 kcal/mol
  broken: N-C in CC(=O)C1CCN(C#N)CC1 111.1, Cl-H in hydrogen chloride (Cl) 103.0
  formed: N-Cl in CC(=O)C1CCN(Cl)CC1 58.4, C-H in hydrogen cyanide (C#N) 126.3

CC(=O)C1CCN(C(=O)O)CC1 + hydrogen ([H][H]) -> CC(=O)C1CCNCC1 + formic acid (O=CO): ΔH 8.5 kcal/mol
  broken: N-C in CC(=O)C1CCN(C(=O)O)CC1 97.8, H-H in hydrogen ([H][H]) 104.1
  formed: N-H in CC(=O)C1CCNCC1 95.0, C-H in formic acid (O=CO) 98.4

CC(=O)C1CCN(CN)CC1 + hydrogen fluoride (F) -> NCN1CCC(F)CC1 + acetaldehyde (CC=O): ΔH 14.2 kcal/mol
  broken: C-C in CC(=O)C1CCN(CN)CC1 82.4, F-H in hydrogen fluoride (F) 136.3
  formed: C-F in NCN1CCC(F)CC1 115.4, C-H in acetaldehyde (CC=O) 89.1